Geometry of C[Si](C)(C)[C@@H]1OC[C@H]2CCCC[C@H]21, C11H22OSi (calculated, gas phase, Å, at the energy minimum):

Rotational constants (GHz): 1.163, 0.491, 0.419

35
C[Si](C)(C)[C@@H]1OC[C@H]2CCCC[C@H]21
H -0.6921 -0.5302 -3.2041
H -2.9721 1.5376 -0.4370
H 0.7432 1.7503 2.6978
C 2.0694 -2.5690 -0.8409
C -0.2128 -0.9324 0.0604
H 1.6256 -3.5524 -0.6540
H -3.2524 2.3222 1.1184
Si -0.8513 1.8259 0.7906
H -1.2273 -1.0346 0.4593
H -1.9917 -0.5435 -1.9901
C 1.2185 -1.8093 -1.8504
C -2.6880 1.5348 0.6162
H 0.3527 -2.5314 1.3615
C -0.3388 1.6629 2.5838
C 0.7610 -1.5649 1.0525
H 0.8228 -0.9524 1.9545
H 1.6853 -0.8421 -2.0585
H 3.0682 -2.7427 -1.2431
H -0.7594 -2.5109 -1.3420
H 2.7618 -2.3373 1.1954
C 2.1522 -1.7967 0.4701
C -0.4044 3.5169 0.1437
H -0.6440 0.7031 3.0031
H 1.1707 -2.3465 -2.7996
H -2.9945 0.5816 1.0495
H 0.6618 3.7152 0.2643
C -0.9069 -0.4935 -2.1359
C -0.2004 -1.5722 -1.3374
H -0.6390 3.5827 -0.9190
H 1.1326 0.7311 -0.2551
H 2.6524 -0.8416 0.2900
O -0.4037 0.7434 -1.6312
H -0.9523 4.3030 0.6654
H -0.7985 2.4481 3.1866
C 0.0513 0.5449 -0.2645